# Bonds broken and formed (computed, isolated molecules, 298.15 K, bond dissociation enthalpies in kcal/mol, machine-learned potential, ±0.5 kcal/mol)

COc1cocc1CN + hydrogen fluoride (F) → NCc1cocc1F + methanol (CO); broken C-O in COc1cocc1CN 105.8, F-H in hydrogen fluoride (F) 136.3; formed C-F in NCc1cocc1F 127.3, O-H in methanol (CO) 104.7; ΔH 242.1 - 232.0 = 10.1 kcal/mol